**Geometry, computed (isolated molecules, Å, at the energy minimum)**

17
C6H9NO
H -1.3455 1.4569 -0.7171
H -0.7156 -2.7700 0.3493
H 0.9506 2.4011 0.4244
N -1.9681 0.7120 -0.9667
H 0.8791 0.6540 -1.3446
C 0.7870 1.3795 0.7334
H 2.0279 -0.3512 1.3389
H -2.9314 0.9231 -1.1534
C 1.9159 0.4004 0.5733
H 2.8394 0.7603 0.1476
C -1.6733 -0.5745 -0.6291
O -2.4982 -1.4662 -0.6950
C 0.7269 0.3047 -0.3309
H 1.0580 -2.2581 0.5957
H 0.1440 1.2510 1.5917
C -0.2505 -0.8079 -0.1987
C 0.0537 -2.0152 0.2812

Structure: C=C(C(N)=O)C1CC1

36
C13H17FN2O2S
C 0.6912 0.1860 0.4905
H -0.6618 -2.6283 0.2848
H 1.2956 -3.0529 -2.8363
C 1.8178 -0.8311 0.1492
C 0.5154 2.9265 -2.1529
H -0.0369 -2.4698 -1.8294
C 0.1107 1.8402 -1.4131
C -0.6949 -0.4164 0.2196
H 2.7741 -0.4203 0.4665
C 0.9433 1.4255 -0.3685
H -2.4637 -0.2499 2.5872
C -0.9638 -1.7802 0.8944
N 2.0819 2.0670 -0.1046
H 1.6604 -1.7625 0.6920
H -0.7455 -0.5819 -0.8579
H 2.1012 4.3902 -2.3497
N 2.4821 3.1215 -0.8055
H 1.2822 -3.4321 -1.1105
C 1.0295 -2.6765 -1.8511
C 0.8555 0.5189 1.9992
H -0.8092 1.3258 -1.6351
H 2.3610 1.5651 1.5282
C 1.7207 3.5354 -1.8098
H -0.4714 -1.8459 1.8618
H -2.8062 -2.5536 1.8053
H -0.0732 3.2992 -2.9780
S 2.0304 -1.1959 -1.6117
C -2.7714 -0.3681 1.5493
O 1.9509 1.1881 2.3441
H -2.4528 0.7974 -0.2429
O 0.0702 0.1419 2.8304
F -3.0883 -2.0262 -0.1120
H -3.8324 -0.1435 1.4638
H -1.5563 1.3967 1.1447
C -1.8876 0.4923 0.6372
C -2.4588 -1.7826 1.1208

Structure: CSC[C@@](C(=O)O)(c1cccnn1)[C@@H]1CC[C@@H](F)C1